**Proton affinities of CC(=O)OC(=O)CC=O (computed, isolated molecules, 298.15 K, ±0.02 eV)**

ion formed: atom, proton affinity (eV)
CC(=O)OC(=[OH+])CC=O: O, 8.678
CC(=[OH+])OC(=O)CC=O: O, 8.544